Enthalpies of isomers (computed, isolated molecules, 298.15 K)

**C8H17BO2Si (±0.2 kcal/mol)**

isomer	enthalpy above the lowest of these (kcal/mol)
C[Si](C)(C)/C(=C/B(O)O)C1CC1	0.0
C[Si](C)(C)/C(=C\B(O)O)C1CC1	1.0

**C19H25N3O2 (±0.3 kcal/mol)**

isomer	enthalpy above the lowest of these (kcal/mol)
O=C(Nc1[nH]cc2ccccc12)[C@H]1CC[C@H]2CCCNO[C@H]2CC1	0.0
O=C(Nc1[nH]cc2ccccc12)[C@H]1CC[C@@H]2CCCNO[C@H]2CC1	0.7
O=C(Nc1[nH]cc2ccccc12)[C@H]1CC[C@@H]2CCCNO[C@@H]2CC1	1.4
O=C(Nc1[nH]cc2ccccc12)[C@H]1CC[C@H]2CCCNO[C@@H]2CC1	1.4

**C11H7N3S (±0.7 kcal/mol)**

isomer	enthalpy above the lowest of these (kcal/mol)
N#Cc1ccc(-c2ccnc(S)n2)cc1	0.0
N#Cc1nc(S)cc(-c2ccccc2)n1	4.0
C#Cc1ccccc1/C=N/c1csnn1	65.4